## Geometry of C=C(/C=C\C(F)(F)F)S(C)(=O)=O, C6H7F3O2S, calculated (gas phase, Å, at the energy minimum)

Rotational constants (GHz): 1.757, 0.464, 0.452

19
C=C(/C=C\C(F)(F)F)S(C)(=O)=O
C 1.43 -1.26 0.52
H -0.04 0.72 -2.93
O -0.63 -1.73 2.46
F 2.54 1.02 -1.43
H 1.59 -1.60 1.53
O -2.22 -1.76 0.54
C 0.20 -0.94 0.11
C -1.61 0.53 1.61
H 2.26 -1.21 -0.16
H -0.96 -1.12 -1.71
C -0.19 -0.52 -1.24
S -1.14 -1.14 1.26
F 1.28 2.61 -2.15
H -0.77 1.03 2.09
F 1.04 1.87 -0.14
H -1.89 1.02 0.69
H -2.46 0.46 2.28
C 0.29 0.52 -1.92
C 1.29 1.50 -1.40